Calculated positions (nm) and forces (kJ/mol/nm, ±9), distorted molecules. Atoms in the order of the SMILES, hydrogens last

NC[C@H](O)[C@@H](O)C=O

Energy above the relaxed shape: 42.1 kJ/mol

atom x y z Fx Fy Fz
N1 -0.1417 0.0696 0.0902 982 210 -1934
C2 -0.0595 0.1225 -0.0302 -383 126 2193
C3 -0.0058 0.0045 -0.1063 -2356 969 -1842
O4 -0.1156 -0.0862 -0.1369 2521 324 -1763
C5 0.1046 -0.0653 -0.0418 1153 -1589 1106
O6 0.2171 0.0183 -0.0233 -385 -472 1131
C7 0.0626 -0.1336 0.0887 2616 2690 848
O8 0.1214 -0.1009 0.1919 -746 -665 -863
H9 -0.0841 0.0654 0.1721 35 202 409
H10 -0.2199 0.1307 0.1037 -113 171 334
H11 0.0248 0.1883 0.0017 -622 -445 -180
H12 -0.1290 0.1814 -0.0893 89 -122 -242
H13 0.0282 0.0450 -0.2023 105 -267 41
H14 -0.1701 -0.0815 -0.0629 -1553 148 2071
H15 0.1286 -0.1512 -0.1049 265 -40 -303
H16 0.2381 0.0090 0.0734 -188 154 -1018
H17 -0.0123 -0.2056 0.0860 -1418 -1390 14

N#C[C@](O)(CCF)c1ccc(N)cc1

Energy above the relaxed shape: 662.0 kJ/mol

atom x y z Fx Fy Fz
N1 -0.1718 0.0807 0.2868 -2713 -948 7389
C2 -0.1345 0.0919 0.1842 2304 1272 -6139
C3 -0.0874 0.1099 0.0501 2853 -3864 -1443
O4 -0.0394 0.2381 0.0199 -3232 1638 -25
C5 -0.1910 0.0573 -0.0498 -1734 6480 138
C6 -0.3247 0.1513 -0.0111 -474 -6887 -3942
F7 -0.3145 0.2739 -0.0438 1416 5566 457
C8 0.0350 0.0004 0.0322 1493 3318 -1883
C9 0.0479 -0.1266 0.0851 -210 4490 -2720
C10 0.1477 -0.2048 0.0314 -580 -5259 4480
C11 0.2599 -0.1759 -0.0297 -8215 10968 -899
N12 0.3514 -0.2385 -0.0765 4186 -12111 1268
C13 0.2321 -0.0415 -0.0928 9595 -3584 -3457
C14 0.1478 0.0482 -0.0709 -6822 4215 3014
H15 -0.1268 0.2983 0.0115 2944 -1776 215
H16 -0.2235 -0.0394 -0.0513 -283 -2517 468
H17 -0.1624 0.0930 -0.1524 -57 -543 901
H18 -0.4011 0.1220 -0.0827 -144 -1139 -533
H19 -0.3772 0.1180 0.0727 132 629 2546
H20 -0.0258 -0.1486 0.1530 -1216 -1475 1530
H21 0.1520 -0.3012 0.0840 -193 -332 -282
H22 0.4362 -0.2148 -0.1007 4585 2665 -1742
H23 0.3702 -0.3289 -0.0107 -603 2077 -2215
H24 0.3286 -0.0113 -0.1708 -2523 -690 1880
H25 0.1538 0.1546 -0.1177 -510 -2192 993

CS(=O)(=O)CNC(=O)Cc1ccc(Cl)cc1

Energy above the relaxed shape: 1111.9 kJ/mol

atom x y z Fx Fy Fz
C1 -0.1575 -0.1165 -0.0878 -8115 14000 -4227
S2 -0.0919 -0.2439 -0.0650 5270 -16203 -8349
O3 -0.1615 -0.3615 -0.1483 2169 4564 2981
O4 -0.0557 -0.2724 0.0626 991 -726 6446
C5 0.0796 -0.2226 -0.1504 53 -3781 279
N6 0.1626 -0.1355 -0.0740 -231 -2303 2903
C7 0.1510 -0.0126 -0.1041 2155 7827 -5236
O8 0.1333 0.0400 -0.2230 -531 -2505 3669
C9 0.1934 0.0912 -0.0003 6121 -631 -122
C10 0.0804 0.1366 0.0651 -7206 2177 4949
C11 -0.0090 0.2414 0.0105 3941 -2191 527
C12 -0.1277 0.2690 0.0760 1410 4584 -6493
C13 -0.1532 0.1875 0.1733 -7464 2390 4360
Cl14 -0.3145 0.2417 0.2510 25 -272 -245
C15 -0.0961 0.1040 0.2587 8586 5191 -12392
C16 0.0244 0.0744 0.2002 6360 -2717 -3387
H17 -0.2705 -0.1261 -0.0512 2259 505 -574
H18 -0.0978 -0.0255 -0.0346 -1581 -1817 -1371
H19 -0.1702 -0.1016 -0.2297 521 -235 4444
H20 0.0757 -0.2076 -0.2592 -120 966 659
H21 0.1309 -0.3249 -0.1471 -1261 933 366
H22 0.1846 -0.1453 0.0327 -901 -730 -2694
H23 0.2807 0.0456 0.0735 -2276 701 -1344
H24 0.2553 0.1814 -0.0444 -1417 -1864 164
H25 0.0362 0.2956 -0.0735 -734 -50 185
H26 -0.1805 0.3701 0.0134 616 -3310 2729
H27 -0.1260 0.0587 0.3250 -5754 -7324 11733
H28 0.1112 -0.0217 0.2265 -2885 2821 40

C=C(CO)CO/C=C/CCO

Energy above the relaxed shape: 62.3 kJ/mol

atom x y z Fx Fy Fz
C1 0.2385 0.0039 -0.1621 -16 -19 -13
C2 0.1085 0.0210 -0.1858 -3 -5 11
C3 0.0295 -0.0698 -0.2758 -1 -21 -31
O4 -0.0509 0.0018 -0.3683 12 -9 -3
C5 0.0320 0.1361 -0.1265 -50 -3 -23
O6 -0.1030 0.1018 -0.0956 -282 77 -112
C7 -0.1233 0.0241 0.0141 3153 -457 937
C8 -0.0193 -0.0255 0.0950 -10331 -983 683
C9 -0.0716 -0.1073 0.2174 1289 499 -579
C10 -0.0485 -0.0291 0.3461 13 -61 -10
O11 -0.1286 0.0874 0.3522 -27 43 -26
H12 0.2945 -0.0742 -0.2117 1 2 -4
H13 0.2923 0.0676 -0.0933 15 20 18
H14 0.0972 -0.1318 -0.3343 -2 15 13
H15 -0.0325 -0.1362 -0.2148 2 4 8
H16 -0.1244 0.0387 -0.3188 -11 8 5
H17 0.0229 0.2155 -0.2004 6 -4 -1
H18 0.0822 0.1760 -0.0381 -17 -5 15
H19 -0.2290 0.0061 0.0283 170 -133 213
H20 0.0737 -0.0107 0.0805 6056 949 -965
H21 -0.0140 -0.1999 0.2219 -55 -75 118
H22 -0.1773 -0.1343 0.2115 109 200 -319
H23 0.0577 -0.0035 0.3553 -25 -17 8
H24 -0.0760 -0.0891 0.4325 -19 -4 41
H25 -0.1178 0.1335 0.2685 12 -21 19